**Bond strengths, computed (gas phase, 298.15 K, from a machine-learned potential, ±0.02 eV)**

CN(C)c1cnccc1CCNC(=O)c1nnsn1:

bond	radicals formed	bond dissociation enthalpy (eV)
C-N	[CH3] + C[N]c1cnccc1CCNC(=O)c1nnsn1	2.988
C-C	[CH2]c1ccncc1N(C)C + [CH2]NC(=O)c1nnsn1	3.168
C-H	CN(C)c1cnccc1C[CH]NC(=O)c1nnsn1 + [H]	3.940
C-H	CN(C)c1cnccc1[CH]CNC(=O)c1nnsn1 + [H]	3.964
C-H	[CH2]N(C)c1cnccc1CCNC(=O)c1nnsn1 + [H]	4.029
C-N	C[N]C + O=C(NCCc1[c]cncc1)c1nnsn1	4.121
C-C	CN(C)c1[c]ccnc1 + [CH2]CNC(=O)c1nnsn1	4.497
C-N	[CH2]Cc1ccncc1N(C)C + [NH]C(=O)c1nnsn1	4.513
C-C	CN(C)c1cnccc1CCN[C]=O + [c]1nnsn1	4.543
C-H	CN(C)c1[c]nccc1CCNC(=O)c1nnsn1 + [H]	4.570
C-N	CN(C)c1cnccc1CC[NH] + O=[C]c1nnsn1	4.578
C-H	CN(C)c1cn[c]cc1CCNC(=O)c1nnsn1 + [H]	4.676
N-H	CN(C)c1cnccc1CC[N]C(=O)c1nnsn1 + [H]	4.796
C-H	CN(C)c1cnc[c]c1CCNC(=O)c1nnsn1 + [H]	4.864

O=C(O)CC(F)(F)F:

bond	radicals formed	bond dissociation enthalpy (eV)
C-C	O=[C]O + [CH2]C(F)(F)F	3.961
C-C	[CH2]C(=O)O + F[C](F)F	4.031
C-H	O=C(O)[CH]C(F)(F)F + [H]	4.348
C-O	O=[C]CC(F)(F)F + [OH]	4.730
O-H	[O]C(=O)CC(F)(F)F + [H]	4.826
C-F	O=C(O)C[C](F)F + [F]	5.489